Computed proton affinities (gas phase, 298.15 K, from a machine-learned potential, ±2 kJ/mol)

**C=CC=CCC(=O)OC**

ion formed	atom	proton affinity (kJ/mol)
C=CC=CCC(=[OH+])OC	O	851.0
C=CC=CCC(=O)[OH+]C	O	766.9

**C=CCOC(=O)O**

ion formed	atom	proton affinity (kJ/mol)
C=CCOC(O)=[OH+]	O	815.8
C=CC[OH+]C(=O)O	O	732.2
C=CCOC(=O)[OH2+]	O	712.7

**COP(=O)(OC)C1CCCC(S)C1**

ion formed	atom	proton affinity (kJ/mol)
COP(=[OH+])(OC)C1CCCC(S)C1	O	902.6
COP(=O)([OH+]C)C1CCCC(S)C1	O	819.2
COP(=O)(OC)C1CCCC([SH2+])C1	S	814.0

**CC(C)(C)c1cc(-c2ccncc2)n[nH]1**

ion formed	atom	proton affinity (kJ/mol)
CC(C)(C)c1cc(-c2cc[nH+]cc2)n[nH]1	N	981.1
CC(C)(C)c1cc(-c2ccncc2)[nH+][nH]1	N	918.7

**C#CC1CC1S(C)(=O)=O**

ion formed	atom	proton affinity (kJ/mol)
C#CC1CC1S(C)(=O)=[OH+]	O	811.2

**c1ccc(Cc2ncc(C3CC3)cn2)cc1**

ion formed	atom	proton affinity (kJ/mol)
c1ccc(Cc2ncc(C3CC3)c[nH+]2)cc1	N	956.7

**FC1CCN(F)CC1**

ion formed	atom	proton affinity (kJ/mol)
FC1CC[NH+](F)CC1	N	868.4

**CSc1cccc(S(C)(=O)=O)c1C1CC1**

ion formed	atom	proton affinity (kJ/mol)
CSc1cccc(S(C)(=O)=[OH+])c1C1CC1	O	845.8
C[SH+]c1cccc(S(C)(=O)=O)c1C1CC1	S	835.9

**O=Cc1nonc1O**

ion formed	atom	proton affinity (kJ/mol)
O=Cc1no[nH+]c1O	N	782.9
O=Cc1[nH+]onc1O	N	748.2
Oc1nonc1C=[OH+]	O	742.5

**C#CCC#CCC(N)=O**

ion formed	atom	proton affinity (kJ/mol)
C#CCC#CCC(N)=[OH+]	O	880.3